Computed enthalpies of isomers of C7H6N2O (gas phase, 298.15 K, ±0.5 kcal/mol):

isomer             relative enthalpy (kcal/mol)
C#Cc1nnccc1OC      57.7
C#Cc1ccc(OC)nn1    51.1
C#Cc1ccc(CO)nn1    49.1
N#Cc1cc(C2CC2)no1  42.2
C#Cc1nccc(OC)n1    27.3
C#Cc1ccnc(OC)n1    26.7
C#Cc1ccnc(CO)n1    25.5
N#Cc1nc(C2CC2)co1  22.3
C=Cc1ccc(C=O)nn1   22.3
N#Cc1coc(C2CC2)n1  13.9
C=Cc1ccnc(C=O)n1   3.0
C=Cc1nccc(C=O)n1   0.0